Proton affinities, calculated (gas phase, 298.15 K, ±2 kJ/mol)

**COOCOC(C)=O**

ion formed: atom, proton affinity (kJ/mol)
- COOCOC(C)=[OH+]: O, 854.2
- COOC[OH+]C(C)=O: O, 756.9

**CN(CN)C(=O)CC=O**

- CN(C[NH3+])C(=O)CC=O: N, 935.9

**O=C1C=C(CF)C(=O)O1**

- O=C1C=C(CF)C(=[OH+])O1: O, 758.3
- O=C1OC(=[OH+])C=C1CF: O, 750.9